Isomers, calculated (isolated molecules, 298.15 K)

C12H15NO2 (±3 kJ/mol):

{"isomer": "COC(=O)N1CC[C@@H](c2ccccc2)C1", "relative_enthalpy_kj_per_mol": 0.0}
{"isomer": "CC(=O)ON1CC[C@@H](c2ccccc2)C1", "relative_enthalpy_kj_per_mol": 156.1}
{"isomer": "O=C(O)[C@@H]1CCN(Cc2ccccc2)C1", "relative_enthalpy_kj_per_mol": 15.1}
{"isomer": "COC(=O)[C@@H]1CCN(c2ccccc2)C1", "relative_enthalpy_kj_per_mol": 41.2}

C13H14 (±1 kJ/mol):

{"isomer": "C=CC/C=C/c1cccc(C=C)c1", "relative_enthalpy_kj_per_mol": 0.0}
{"isomer": "C=CC/C=C\\c1cccc(C=C)c1", "relative_enthalpy_kj_per_mol": 2.9}

C13H16O (±1 kJ/mol):

{"isomer": "C=CC/C=C(/C)c1ccc(OC)cc1", "relative_enthalpy_kj_per_mol": 0.0}
{"isomer": "C=CC/C=C(\\C)c1ccc(OC)cc1", "relative_enthalpy_kj_per_mol": 3.1}

C11H11FO2 (±1 kJ/mol):

{"isomer": "C/C(O)=C/C(=O)Cc1ccc(F)cc1", "relative_enthalpy_kj_per_mol": 0.0}
{"isomer": "C/C(O)=C\\C(=O)Cc1ccc(F)cc1", "relative_enthalpy_kj_per_mol": 41.5}